A relaxed molecule, calculated positions (Å). Atoms in the order of the SMILES, hydrogens last

28
C14H12F2
F 3.076 1.645 3.154
C 2.362 0.765 2.433
C 3.032 -0.179 1.679
C 2.283 -1.089 0.941
C 0.889 -1.057 0.955
C 0.099 -2.017 0.109
C -0.072 -1.509 -1.320
F -0.697 -2.520 -2.045
C -0.887 -0.252 -1.405
C -0.257 0.986 -1.491
C -1.008 2.158 -1.507
C -2.395 2.094 -1.448
C -3.029 0.858 -1.370
C -2.278 -0.311 -1.343
C 0.251 -0.086 1.727
C 0.981 0.830 2.474
H 4.112 -0.198 1.679
H 2.793 -1.839 0.351
H -0.893 -2.178 0.533
H 0.604 -2.982 0.059
H 0.908 -1.349 -1.775
H 0.823 1.036 -1.538
H -0.509 3.114 -1.575
H -2.981 3.003 -1.471
H -4.108 0.805 -1.332
H -2.768 -1.273 -1.291
H -0.830 -0.041 1.740
H 0.497 1.584 3.079

SMILES: Fc1ccc(C[C@@H](F)c2ccccc2)cc1